## Deprotonation enthalpies, computed (gas phase, 298.15 K, ±1.8 kJ/mol)

### ONC1CCCNC1

ion formed,atom,deprotonation enthalpy (kJ/mol)
[O-]NC1CCCNC1,O,1557.8
O[N-]C1CCCNC1,N,1604.9
ONC1CCC[N-]C1,N,1620.9

### ONC1CCN(C(F)F)c2c(F)cccc2C(C(F)F)S1

ion formed,atom,deprotonation enthalpy (kJ/mol)
[O-]NC1CCN(C(F)F)c2c(F)cccc2C(C(F)F)S1,O,1514.0

### ONC1CCNC1

ion formed,atom,deprotonation enthalpy (kJ/mol)
[O-]NC1CCNC1,O,1563.1
ONC1CC[N-]C1,N,1613.1
O[N-]C1CCNC1,N,1621.7

### ONC1CCNS1

ion formed,atom,deprotonation enthalpy (kJ/mol)
ONC1CC[N-]S1,N,1522.7
[O-]NC1CCNS1,O,1540.4

### ONC1CCOC1

ion formed,atom,deprotonation enthalpy (kJ/mol)
[O-]NC1CCOC1,O,1562.6
O[N-]C1CCOC1,N,1603.6

### ONC1CCON1

ion formed,atom,deprotonation enthalpy (kJ/mol)
[O-]NC1CCON1,O,1527.8
ONC1CCO[N-]1,N,1550.6
O[N-]C1CCON1,N,1575.1